Computed geometry (gas phase, Å, at the energy minimum)

26
C11H12N2O
H 1.0175 -0.3911 1.4927
H -1.7715 3.4556 1.3784
H 0.2007 1.9808 1.3347
H 3.8259 -0.3345 -0.2778
H 1.7541 -2.6741 -0.3795
C -0.7769 1.5781 1.1053
H -0.6851 -0.3740 -1.7400
H 4.1823 -2.1243 -0.0263
H 0.5586 -1.0254 -2.5854
C 1.0130 -0.6479 -0.6416
C 3.5272 -1.3635 -0.4285
C -3.2911 0.5577 0.5081
C 1.5956 0.6977 -0.8626
C 0.2967 -0.6712 0.7234
N 0.0833 -1.0318 -1.6913
H -0.0039 -1.7048 0.8965
N 2.0378 1.7546 -1.0246
C -0.9086 0.2270 0.7820
C -1.8893 2.4113 1.1268
C 2.1179 -1.6840 -0.6320
C -3.1487 1.9034 0.8271
C -2.1768 -0.2744 0.4864
H -4.0136 2.5511 0.8462
H -2.2884 -1.3221 0.2389
H -4.2676 0.1545 0.2797
O 3.0111 -1.6487 -1.7368

Structure: N#C[C@](N)(Cc1ccccc1)[C@@H]1CO1

22
C8H10O3S
C 1.2703 0.6377 2.3204
H -1.8326 -0.4011 -3.1952
H -0.1942 0.5013 -1.4172
H -2.7644 -1.3045 -1.9622
C 1.6812 2.6291 1.4147
C 1.2632 0.5269 0.9685
C -1.4759 -0.2737 0.1073
H 1.8891 3.6413 1.1230
H -1.4677 -0.9119 1.0048
O -2.4183 0.4363 -0.1491
S -0.4269 -1.8240 -1.8968
C -0.2610 -0.3807 -0.7793
H 1.6313 2.4757 3.5792
H 1.1026 -0.1618 3.0204
H -2.1658 -2.1403 -3.4232
O -0.7127 -2.9957 -1.0348
O 1.5104 1.7405 0.3970
H 0.9147 -1.5209 0.6123
C -1.9635 -1.3590 -2.6950
H 1.8600 -0.7284 -0.6425
C 1.0141 -0.6006 0.0358
C 1.5463 2.0137 2.6122

Structure: C[S@](=O)[C@@H](C=O)Cc1ccco1

29
C12H9F2N3OS2
N 3.5175 4.1689 2.1377
H -1.0558 -2.0067 -0.0624
C 0.3190 0.2091 -0.6019
S -0.2566 -0.7617 -1.9231
C 1.7607 2.6389 2.8011
O 1.3351 1.0630 -0.9249
C -1.3342 -4.2562 -1.4605
H 3.7724 4.1993 3.1106
H 1.8366 3.0387 3.8036
C 1.6086 1.6944 0.2644
F -3.5944 -1.6439 0.0199
C -2.4999 -3.0375 -2.9986
H 0.1588 1.2860 3.2968
C 0.7452 1.1846 1.2235
H -2.9837 -2.2409 -3.5381
F -3.3725 -0.5223 -1.8398
H -0.7537 -4.4716 -0.5737
C 2.5622 2.6625 0.5022
C 0.8155 1.6619 2.5263
S -2.5215 -4.6471 -3.5253
C -1.7986 -2.9637 -1.8191
N -0.0791 0.2222 0.6242
H 3.2120 3.0356 -0.2759
C -2.7276 -0.8918 -0.7028
H 4.3313 4.2171 1.5479
C 2.6297 3.1399 1.8132
N -1.6443 -5.2460 -2.2719
C -1.5018 -1.7336 -1.0181
H -2.4808 0.0009 -0.1352

Structure: Nc1ccc2nc(S[C@H](c3cnsc3)C(F)F)oc2c1

22
C11H8N2S
C -1.6336 -0.0071 -0.0856
C -2.4496 -0.6395 0.8411
S 1.2729 2.2971 -0.0431
C -2.7293 -1.8124 2.9729
H 2.3086 -0.5975 -0.6616
H 2.8317 -0.7755 -3.0402
H -0.0986 -1.4423 3.1552
H 1.4465 0.3806 -3.4414
C 1.7213 -0.0667 -1.4006
N -3.4049 -2.3408 3.7509
C -1.8917 -1.1581 2.0095
H -0.0033 1.1431 -1.7141
C -0.5208 -1.0410 2.2460
H -3.5112 -0.7322 0.6672
C -0.2633 0.1071 0.1368
H -2.0650 0.3978 -0.9906
C 0.2856 -0.4112 1.3111
H 1.3464 -0.3178 1.5006
C 2.0914 2.9661 -1.3588
N 2.6455 3.4270 -2.2706
C 0.6080 0.7844 -0.8884
C 2.0133 -0.1611 -2.6961

Structure: C=C[C@H](SC#N)c1ccc(C#N)cc1